Geometry, calculated (isolated molecules, Å, at the energy minimum)

14
C3H5ClN2O3
H 0.5804 2.5370 -0.3939
H -0.2549 -1.1005 2.2061
N 0.2248 0.5288 -0.6144
Cl -1.2051 2.3860 -1.9152
C -0.4710 -1.0449 1.1473
O 0.1304 -2.2720 -0.7297
H -1.5138 -1.2787 0.9453
N 0.3344 -2.0991 0.4685
H 1.0748 1.8364 -1.9683
H 0.1754 -0.2717 -1.2255
C 0.3372 1.8293 -1.1761
O 1.1368 -2.7179 1.1393
C -0.1887 0.3772 0.6701
O -0.3606 1.2900 1.4466
SMILES: O=C(C[N+](=O)[O-])NCCl

14
C3H5FN2O3
O -1.4214 -0.1689 -1.9060
F 1.2640 2.5561 0.9234
H 2.2925 1.6771 -0.5455
C 1.6967 1.3909 0.3159
H 0.0880 0.8541 -0.9393
H -2.1009 -0.3836 0.5376
N -1.3301 -1.1818 -1.2184
O 0.4591 -0.5867 1.8321
N 0.5922 0.6039 -0.1038
O -1.3034 -2.3191 -1.6462
H 2.2749 0.8304 1.0424
C -1.2456 -0.9942 0.2576
C 0.0302 -0.3043 0.7367
H -1.2961 -1.9739 0.7136
SMILES: O=C(C[N+](=O)[O-])NCF